# Isomers, computed (gas phase, 298.15 K, from a machine-learned potential, ±1.4 kJ/mol)

## C7H13NO2

isomer,ΔH relative to the lowest isomer listed (kJ/mol)
CC(C)C/C(=N\O)[C@@H]1CO1,95
COCN(C)/C=C/[C@@H]1CO1,91
COC[C@@H](C=O)/C=C/CN,0

## C9H12O5

isomer,ΔH relative to the lowest isomer listed (kJ/mol)
C=CO[C@@H](/C=C/OC(C)=O)OC(C)=O,0
C=CO[C@@H](/C=C\OC(C)=O)OC(C)=O,0